Calculated bond strengths (gas phase, 298.15 K, from a machine-learned potential, ±3 kJ/mol):

COC(=O)CC(=O)c1cccc(N)c1:

bond: radicals formed, bond dissociation enthalpy (kJ/mol)
C-C: [CH2]C(=O)OC + Nc1cccc([C]=O)c1, 330
C-C: CO[C]=O + [CH2]C(=O)c1cccc(N)c1, 362
C-O: [CH3] + Nc1cccc(C(=O)CC([O])=O)c1, 371
N-H: COC(=O)CC(=O)c1cccc([NH])c1 + [H], 385
C-H: COC(=O)[CH]C(=O)c1cccc(N)c1 + [H], 401
C-C: COC(=O)C[C]=O + Nc1c[c]ccc1, 416
C-H: [CH2]OC(=O)CC(=O)c1cccc(N)c1 + [H], 417
C-O: C[O] + Nc1cccc(C(=O)C[C]=O)c1, 421
C-N: COC(=O)CC(=O)c1c[c]ccc1 + [NH2], 438
C-H: COC(=O)CC(=O)c1[c]c(N)ccc1 + [H], 472
C-H: COC(=O)CC(=O)c1c[c]cc(N)c1 + [H], 472
C-H: COC(=O)CC(=O)c1[c]ccc(N)c1 + [H], 473
C-H: COC(=O)CC(=O)c1cc[c]c(N)c1 + [H], 474

COC(=O)CC(=O)c1cccc(NC(C)=O)c1:

C-C: [CH2]C(=O)OC + CC(=O)Nc1cccc([C]=O)c1, 331
C-N: COC(=O)CC(=O)c1cccc([NH])c1 + C[C]=O, 352
C-C: CO[C]=O + [CH2]C(=O)c1cccc(NC(C)=O)c1, 361
C-C: COC(=O)CC(=O)c1cccc(N[C]=O)c1 + [CH3], 369
C-O: [CH3] + CC(=O)Nc1cccc(C(=O)CC([O])=O)c1, 372
C-H: COC(=O)[CH]C(=O)c1cccc(NC(C)=O)c1 + [H], 398
N-H: COC(=O)CC(=O)c1cccc([N]C(C)=O)c1 + [H], 403
C-H: [CH2]C(=O)Nc1cccc(C(=O)CC(=O)OC)c1 + [H], 411
C-C: COC(=O)C[C]=O + CC(=O)Nc1c[c]ccc1, 416
C-H: [CH2]OC(=O)CC(=O)c1cccc(NC(C)=O)c1 + [H], 418
C-O: C[O] + CC(=O)Nc1cccc(C(=O)C[C]=O)c1, 421
C-N: COC(=O)CC(=O)c1c[c]ccc1 + CC([NH])=O, 462
C-H: COC(=O)CC(=O)c1[c]c(NC(C)=O)ccc1 + [H], 466
C-H: COC(=O)CC(=O)c1[c]ccc(NC(C)=O)c1 + [H], 472
C-H: COC(=O)CC(=O)c1c[c]cc(NC(C)=O)c1 + [H], 473
C-H: COC(=O)CC(=O)c1cc[c]c(NC(C)=O)c1 + [H], 475

COC(=O)CC(=O)c1cccc(S(C)(=O)=O)c1:

C-S: COC(=O)CC(=O)c1cccc([S](=O)=O)c1 + [CH3], 302
C-C: [CH2]C(=O)OC + CS(=O)(=O)c1cccc([C]=O)c1, 335
C-S: COC(=O)CC(=O)c1c[c]ccc1 + C[S](=O)=O, 346
C-C: CO[C]=O + [CH2]C(=O)c1cccc(S(C)(=O)=O)c1, 361
C-O: [CH3] + CS(=O)(=O)c1cccc(C(=O)CC([O])=O)c1, 373
C-H: COC(=O)[CH]C(=O)c1cccc(S(C)(=O)=O)c1 + [H], 402
C-C: COC(=O)C[C]=O + CS(=O)(=O)c1c[c]ccc1, 415
C-H: [CH2]OC(=O)CC(=O)c1cccc(S(C)(=O)=O)c1 + [H], 418
C-O: C[O] + CS(=O)(=O)c1cccc(C(=O)C[C]=O)c1, 421
C-H: [CH2]S(=O)(=O)c1cccc(C(=O)CC(=O)OC)c1 + [H], 437
C-H: COC(=O)CC(=O)c1[c]c(S(C)(=O)=O)ccc1 + [H], 474
C-H: COC(=O)CC(=O)c1c[c]cc(S(C)(=O)=O)c1 + [H], 474
C-H: COC(=O)CC(=O)c1[c]ccc(S(C)(=O)=O)c1 + [H], 475
C-H: COC(=O)CC(=O)c1cc[c]c(S(C)(=O)=O)c1 + [H], 480

COC(=O)CC(=O)c1cccc(S)c1:

C-C: [CH2]C(=O)OC + O=[C]c1cccc(S)c1, 331
S-H: COC(=O)CC(=O)c1cccc([S])c1 + [H], 341
C-C: CO[C]=O + [CH2]C(=O)c1cccc(S)c1, 362
C-S: COC(=O)CC(=O)c1c[c]ccc1 + [SH], 367
C-O: [CH3] + [O]C(=O)CC(=O)c1cccc(S)c1, 372
C-H: COC(=O)[CH]C(=O)c1cccc(S)c1 + [H], 401
C-C: COC(=O)C[C]=O + Sc1c[c]ccc1, 414
C-H: [CH2]OC(=O)CC(=O)c1cccc(S)c1 + [H], 418
C-O: C[O] + O=[C]CC(=O)c1cccc(S)c1, 422
C-H: COC(=O)CC(=O)c1[c]c(S)ccc1 + [H], 468
C-H: COC(=O)CC(=O)c1c[c]cc(S)c1 + [H], 472
C-H: COC(=O)CC(=O)c1[c]ccc(S)c1 + [H], 473
C-H: COC(=O)CC(=O)c1cc[c]c(S)c1 + [H], 475

COC(=O)CC(=O)c1cccc(SC)c1:

C-S: COC(=O)CC(=O)c1cccc([S])c1 + [CH3], 288
C-C: [CH2]C(=O)OC + CSc1cccc([C]=O)c1, 330
C-C: CO[C]=O + [CH2]C(=O)c1cccc(SC)c1, 362
C-S: COC(=O)CC(=O)c1c[c]ccc1 + C[S], 364
C-O: [CH3] + CSc1cccc(C(=O)CC([O])=O)c1, 372
C-H: [CH2]Sc1cccc(C(=O)CC(=O)OC)c1 + [H], 396
C-H: COC(=O)[CH]C(=O)c1cccc(SC)c1 + [H], 402
C-C: COC(=O)C[C]=O + CSc1c[c]ccc1, 415
C-H: [CH2]OC(=O)CC(=O)c1cccc(SC)c1 + [H], 416
C-O: C[O] + CSc1cccc(C(=O)C[C]=O)c1, 425
C-H: COC(=O)CC(=O)c1[c]c(SC)ccc1 + [H], 464
C-H: COC(=O)CC(=O)c1[c]ccc(SC)c1 + [H], 472
C-H: COC(=O)CC(=O)c1c[c]cc(SC)c1 + [H], 473
C-H: COC(=O)CC(=O)c1cc[c]c(SC)c1 + [H], 475

COC(=O)c1cccc(C(=O)CC(=O)O)c1:

C-C: COC(=O)c1cccc([C]=O)c1 + [CH2]C(=O)O, 330
C-C: [CH2]C(=O)c1cccc(C(=O)OC)c1 + O=[C]O, 355
C-O: [CH3] + [O]C(=O)c1cccc(C(=O)CC(=O)O)c1, 371
C-H: COC(=O)c1cccc(C(=O)[CH]C(=O)O)c1 + [H], 382
C-C: COC(=O)c1c[c]ccc1 + O=[C]CC(=O)O, 415
C-H: [CH2]OC(=O)c1cccc(C(=O)CC(=O)O)c1 + [H], 417
C-O: C[O] + O=[C]c1cccc(C(=O)CC(=O)O)c1, 426
C-C: CO[C]=O + O=C(O)CC(=O)c1c[c]ccc1, 451
C-O: COC(=O)c1cccc(C(=O)C[C]=O)c1 + [OH], 457
O-H: COC(=O)c1cccc(C(=O)CC([O])=O)c1 + [H], 463
C-H: COC(=O)c1cc[c]c(C(=O)CC(=O)O)c1 + [H], 471
C-H: COC(=O)c1[c]c(C(=O)CC(=O)O)ccc1 + [H], 473
C-H: COC(=O)c1c[c]cc(C(=O)CC(=O)O)c1 + [H], 475
C-H: COC(=O)c1[c]ccc(C(=O)CC(=O)O)c1 + [H], 478

COC(=O)c1cccc(C(=O)CC(C)(C)C)c1:

C-C: [CH2]C(=O)c1cccc(C(=O)OC)c1 + C[C](C)C, 336
C-C: COC(=O)c1cccc([C]=O)c1 + [CH2]C(C)(C)C, 353
C-C: COC(=O)c1cccc(C(=O)C[C](C)C)c1 + [CH3], 359
C-O: [CH3] + CC(C)(C)CC(=O)c1cccc(C([O])=O)c1, 369
C-H: COC(=O)c1cccc(C(=O)[CH]C(C)(C)C)c1 + [H], 386
C-C: COC(=O)c1c[c]ccc1 + CC(C)(C)C[C]=O, 406
C-H: [CH2]OC(=O)c1cccc(C(=O)CC(C)(C)C)c1 + [H], 415
C-O: C[O] + CC(C)(C)CC(=O)c1cccc([C]=O)c1, 423
C-H: [CH2]C(C)(C)CC(=O)c1cccc(C(=O)OC)c1 + [H], 429
C-C: CO[C]=O + CC(C)(C)CC(=O)c1c[c]ccc1, 451
C-H: COC(=O)c1cc[c]c(C(=O)CC(C)(C)C)c1 + [H], 469
C-H: COC(=O)c1[c]c(C(=O)CC(C)(C)C)ccc1 + [H], 470
C-H: COC(=O)c1c[c]cc(C(=O)CC(C)(C)C)c1 + [H], 472
C-H: COC(=O)c1[c]ccc(C(=O)CC(C)(C)C)c1 + [H], 476

COC(=O)c1cccc(C(=O)CC(F)(F)F)c1:

C-C: COC(=O)c1cccc([C]=O)c1 + [CH2]C(F)(F)F, 350
C-O: [CH3] + [O]C(=O)c1cccc(C(=O)CC(F)(F)F)c1, 372
C-C: [CH2]C(=O)c1cccc(C(=O)OC)c1 + F[C](F)F, 383
C-H: COC(=O)c1cccc(C(=O)[CH]C(F)(F)F)c1 + [H], 412
C-C: COC(=O)c1c[c]ccc1 + O=[C]CC(F)(F)F, 412
C-H: [CH2]OC(=O)c1cccc(C(=O)CC(F)(F)F)c1 + [H], 416
C-O: C[O] + O=[C]c1cccc(C(=O)CC(F)(F)F)c1, 425
C-C: CO[C]=O + O=C(CC(F)(F)F)c1c[c]ccc1, 452
C-H: COC(=O)c1cc[c]c(C(=O)CC(F)(F)F)c1 + [H], 470
C-H: COC(=O)c1[c]c(C(=O)CC(F)(F)F)ccc1 + [H], 472
C-H: COC(=O)c1c[c]cc(C(=O)CC(F)(F)F)c1 + [H], 474
C-H: COC(=O)c1[c]ccc(C(=O)CC(F)(F)F)c1 + [H], 477
C-F: COC(=O)c1cccc(C(=O)C[C](F)F)c1 + [F], 529